## Heats of reaction, computed (isolated molecules, 298.15 K, machine-learned potential, ±4 kJ/mol)

reaction	ΔH (kJ/mol)
COC(=O)c1nc2ccc(N(C)C)cc2[nH]1 + O → CN(C)c1ccc2nc(C(=O)O)[nH]c2c1 + CO	11